Proton affinities of CSc1cc(S(C)(=O)=O)n[nH]1, calculated (isolated molecules, 298.15 K, ±0.5 kcal/mol)

ion formed,atom,proton affinity (kcal/mol)
CSc1cc(S(C)(=O)=O)[nH+][nH]1,N,210.4
CSc1cc(S(C)(=O)=[OH+])n[nH]1,O,201.0
C[SH+]c1cc(S(C)(=O)=O)n[nH]1,S,183.3